# Computed conformers (gas phase, atoms numbered as in the SMILES, hydrogens last, ±0.4 kJ/mol)

## CO[C@@H]1CNC[C@H](CNc2c(B(O)O)ncc3cc(Cl)ccc23)C1

conformer	shape	relative energy (kJ/mol)
1	C1-O2-C3-C4 -170°; C6-C7-C8-N9 173°; C7-C8-N9-C10 104°; C8-N9-C10-C11 -127°; C10-C11-B12-O13 179°; O2 on C3 equatorial; C8 on C7 equatorial; hydrogen bond N9-H···O14 2.02 Å; hydrogen bond O13-H···N15 2.13 Å	0.00
2	C1-O2-C3-C4 -74°; C6-C7-C8-N9 171°; C7-C8-N9-C10 170°; C8-N9-C10-C11 110°; C10-C11-B12-O13 -180°; O2 on C3 equatorial; C8 on C7 equatorial; hydrogen bond N9-H···O14 2.04 Å; hydrogen bond O13-H···N15 2.14 Å	3.75
3	C1-O2-C3-C4 -167°; C6-C7-C8-N9 74°; C7-C8-N9-C10 77°; C8-N9-C10-C11 80°; C10-C11-B12-O13 -174°; O2 on C3 equatorial; C8 on C7 equatorial; hydrogen bond O13-H···N15 2.19 Å	16.86
4	C1-O2-C3-C4 -164°; C6-C7-C8-N9 62°; C7-C8-N9-C10 -166°; C8-N9-C10-C11 -117°; C10-C11-B12-O13 0°; hydrogen bond N9-H···O13 2.02 Å; hydrogen bond O14-H···N15 2.13 Å	21.64
5	C1-O2-C3-C4 -168°; C6-C7-C8-N9 168°; C7-C8-N9-C10 -70°; C8-N9-C10-C11 115°; C10-C11-B12-O13 -167°; O2 on C3 equatorial; C8 on C7 equatorial; hydrogen bond N9-H···O14 2.02 Å	46.94

## CN(OCOc1cccnc1)c1ccc(/C=C/NC(C)(C)C)cc1

conformer	shape	relative energy (kJ/mol)
1	C1-N2-O3-C4 149°; N2-O3-C4-O5 70°; O3-C4-O5-C6 61°; C4-O5-C6-C7 11°; C1-N2-C12-C13 70°	0.00
2	C1-N2-O3-C4 -140°; N2-O3-C4-O5 -96°; O3-C4-O5-C6 87°; C4-O5-C6-C7 13°; C1-N2-C12-C13 77°	10.37
3	C1-N2-O3-C4 -115°; N2-O3-C4-O5 71°; O3-C4-O5-C6 70°; C4-O5-C6-C7 -11°; C1-N2-C12-C13 -116°	10.59
4	C1-N2-O3-C4 -137°; N2-O3-C4-O5 -84°; O3-C4-O5-C6 94°; C4-O5-C6-C7 179°; C1-N2-C12-C13 76°	15.75
5	C1-N2-O3-C4 120°; N2-O3-C4-O5 -72°; O3-C4-O5-C6 -72°; C4-O5-C6-C7 12°; C1-N2-C12-C13 -67°	16.83

## CN(OCOc1cccnc1)c1ccc(/C=C\NC(C)(C)C)cc1

conformer	shape	relative energy (kJ/mol)
1	C1-N2-O3-C4 143°; N2-O3-C4-O5 65°; O3-C4-O5-C6 62°; C4-O5-C6-C7 -173°; C1-N2-C12-C13 69°	0.00
2	C1-N2-O3-C4 134°; N2-O3-C4-O5 83°; O3-C4-O5-C6 -82°; C4-O5-C6-C7 143°; C1-N2-C12-C13 97°	10.07
3	C1-N2-O3-C4 117°; N2-O3-C4-O5 -72°; O3-C4-O5-C6 -73°; C4-O5-C6-C7 -168°; C1-N2-C12-C13 -63°	11.11
4	C1-N2-O3-C4 -136°; N2-O3-C4-O5 -70°; O3-C4-O5-C6 -68°; C4-O5-C6-C7 130°; C1-N2-C12-C13 -75°	13.20
5	C1-N2-O3-C4 -130°; N2-O3-C4-O5 73°; O3-C4-O5-C6 -101°; C4-O5-C6-C7 -171°; C1-N2-C12-C13 70°	17.89

## COc1cccc2nncc(Cl)c12

conformer	shape	relative energy (kJ/mol)
1	C1-O2-C3-C4 0°	0.00
2	C1-O2-C3-C4 87°	11.18

## Cc1ccc(CC(=S)C(F)(F)F)cc1

conformer	shape	relative energy (kJ/mol)
1	C4-C5-C6-C7 105°; C5-C6-C7-S8 87°; C6-C7-C9-F10 52°	0.00
2	C4-C5-C6-C7 106°; C5-C6-C7-S8 108°; C6-C7-C9-F10 87°	0.12
3	C4-C5-C6-C7 73°; C5-C6-C7-S8 -111°; C6-C7-C9-F10 32°	0.16

## CC(=O)N[C@@H]1CC[C@@H](S)C1=O

conformer	shape	relative energy (kJ/mol)
1	C1-C2-N4-C5 -172°; C2-N4-C5-C6 -77°; C7-C8-S9-H22 173°	0.00
2	C1-C2-N4-C5 174°; C2-N4-C5-C6 72°; C7-C8-S9-H22 158°	1.33
3	C1-C2-N4-C5 172°; C2-N4-C5-C6 69°; C7-C8-S9-H22 168°	2.55
4	C1-C2-N4-C5 -172°; C2-N4-C5-C6 -77°; C7-C8-S9-H22 54°	5.26
5	C1-C2-N4-C5 -171°; C2-N4-C5-C6 -74°; C7-C8-S9-H22 172°	8.11